Deprotonation enthalpies, calculated (gas phase, 298.15 K, ±1.9 kJ/mol):

C=C(C)CCOC(C)=O

ion formed            atom  deprotonation enthalpy (kJ/mol)
C=C(C)CCOC([CH2-])=O  C     1548

CC(=O)OCCBr

ion formed        atom  deprotonation enthalpy (kJ/mol)
[CH2-]C(=O)OCCBr  C     1524

CC(=O)OCCP(C)C

ion formed           atom  deprotonation enthalpy (kJ/mol)
[CH2-]C(=O)OCCP(C)C  C     1539

CC(=O)OCC[SiH3]

ion formed            atom  deprotonation enthalpy (kJ/mol)
[CH2-]C(=O)OCC[SiH3]  C     1543

CSCCOC(C)=O

ion formed        atom  deprotonation enthalpy (kJ/mol)
[CH2-]C(=O)OCCSC  C     1536

CC(=O)OCB(O)O

ion formed        atom  deprotonation enthalpy (kJ/mol)
CC(=O)OCB([O-])O  O     1480

CC(=O)OCC(C)(C)C

ion formed             atom  deprotonation enthalpy (kJ/mol)
[CH2-]C(=O)OCC(C)(C)C  C     1550

CC(=O)OCC(C)C

ion formed          atom  deprotonation enthalpy (kJ/mol)
[CH2-]C(=O)OCC(C)C  C     1553

CC(=O)OCC(F)(F)F

ion formed             atom  deprotonation enthalpy (kJ/mol)
[CH2-]C(=O)OCC(F)(F)F  C     1515

CC(=O)OCC(F)F

ion formed          atom  deprotonation enthalpy (kJ/mol)
[CH2-]C(=O)OCC(F)F  C     1518

CC(=O)OCCN

ion formed       atom  deprotonation enthalpy (kJ/mol)
[CH2-]C(=O)OCCN  C     1546
CC(=O)OCC[NH-]   N     1628